Tree of single atoms of O, O12, calculated

Start (Å):
O (-0.04, -0.00, -0.02); O (0.06, 1.15, -0.05); O (0.01, 2.55, -0.02); O (-0.01, 3.86, 0.01); O (-0.04, 5.11, -0.01); O (-0.01, 6.39, 0.10); O (-2.77, 2.63, -0.05); O (-1.36, 2.27, -0.00); O (1.27, 2.37, 0.10); O (2.80, 2.87, 0.01); O (-1.76, 4.95, 0.05); O (1.85, 5.11, 0.03)

Relaxed: O3, 4 O2 and O
Energy released: 29.9 eV, ±2%